Heats of reaction (computed, isolated molecules, 298.15 K, ±3 kJ/mol)

reaction: type; heat of reaction (kJ/mol); ΔG (kJ/mol)
CC(=O)CC1C=COC=C1 + [H][H] -> CC(=O)CC1C=COCC1: hydrogenation of the C=C bond; -106.9; -69.2
CC(=O)CC1C=COC=C1 + Cl -> CC(=O)CC1C=COC(Cl)C1: addition of hydrogen chloride to the C=C bond; -57.3; -10.7
CC(=O)CC1C=COC=C1 + O -> CC(=O)CC1C=COC(O)C1: addition of water to the C=C bond; -57.7; -7.8
CC(=O)CC1C=COC=C1 + Br -> CC(=O)CC1C=COC(Br)C1: addition of hydrogen bromide to the C=C bond; -63.8; -16.6
CC(=O)OC1C=COC=C1 + O -> CC(=O)OC1C=COC(O)C1: addition of water to the C=C bond; -50.9; -2.8
CC(=O)OC1C=COC=C1 + Cl -> CC(=O)OC1C=COCC1Cl: addition of hydrogen chloride to the C=C bond; -38.2; 8.2
CC(=O)OC1C=COC=C1 + [H][H] -> CC(=O)OC1C=COCC1: hydrogenation of the C=C bond; -105.9; -68.1
CC(=O)OC1C=COC=C1 + ClCl -> CC(=O)OC1(Cl)C=COC=C1 + Cl: chlorination of a saturated carbon; -119.6; -115.2
CC(C)(C)C1C=COC=C1 + [H][H] -> CC(C)(C)C1C=COCC1: hydrogenation of the C=C bond; -100.7; -62.9
CC(C)(C)C1C=COC=C1 + C -> CC(C)C + CC1C=COC=C1: exchange of groups with methane; 19.6; 11.0
CC(C)(C)C1C=COC=C1 + O -> CC(C)(C)C1C=COCC1O: addition of water to the C=C bond; -20.5; 29.3
CC(C)(C)C1C=COC=C1 + O -> CC(C)(C)C1C=COC(O)C1: addition of water to the C=C bond; -53.5; -4.5
CC1C=COC=C1 + [H][H] -> CC1C=COCC1: hydrogenation of the C=C bond; -106.9; -68.8
CC1C=COC=C1 + Cl -> CC1C=COCC1Cl: addition of hydrogen chloride to the C=C bond; -52.0; -5.7
CC1C=COC=C1 + Br -> CC1C=COC(Br)C1: addition of hydrogen bromide to the C=C bond; -66.3; -19.4
CC1C=COC=C1 + ClCl -> ClCC1C=COC=C1 + Cl: chlorination of a saturated carbon; -120.5; -118.7